Conformers, calculated (gas phase, atoms numbered as in the SMILES, hydrogens last, ±0.4 kJ/mol)

**C=C/C=C(/C(=O)O)c1ccc(C#N)cc1**

conformer: shape | ΔE (kJ/mol)
- 1: C1-C2-C3-C4 179°; C3-C4-C5-O6 0°; C4-C5-O7-H20 180°; C3-C4-C8-C9 90° | 0.00
- 2: C1-C2-C3-C4 180°; C3-C4-C5-O6 -180°; C4-C5-O7-H20 180°; C3-C4-C8-C9 -90° | 0.47
- 3: C1-C2-C3-C4 35°; C3-C4-C5-O6 177°; C4-C5-O7-H20 -180°; C3-C4-C8-C9 57° | 13.55
- 4: C1-C2-C3-C4 -33°; C3-C4-C5-O6 -2°; C4-C5-O7-H20 -180°; C3-C4-C8-C9 -62° | 14.36
- 5: C1-C2-C3-C4 -178°; C3-C4-C5-O6 8°; C4-C5-O7-H20 1°; C3-C4-C8-C9 -119° | 14.46

**C=C/C=C(\C(=O)O)c1ccc(C#N)cc1**

- 1: C1-C2-C3-C4 -180°; C3-C4-C5-O6 -172°; C4-C5-O7-H20 -179°; C3-C4-C8-C9 -135° | 0.00
- 2: C1-C2-C3-C4 180°; C3-C4-C5-O6 0°; C4-C5-O7-H20 180°; C3-C4-C8-C9 -89° | 2.89
- 3: C1-C2-C3-C4 -179°; C3-C4-C5-O6 31°; C4-C5-O7-H20 0°; C3-C4-C8-C9 41° | 12.28
- 4: C1-C2-C3-C4 179°; C3-C4-C5-O6 117°; C4-C5-O7-H20 -2°; C3-C4-C8-C9 -145° | 15.15
- 5: C1-C2-C3-C4 -42°; C3-C4-C5-O6 112°; C4-C5-O7-H20 -180°; C3-C4-C8-C9 -143° | 16.49